Tautomers, calculated (gas phase, 298.15 K, from a machine-learned potential, ±0.7 kcal/mol)

tautomer A                   tautomer B                   ΔH (A to B) (kcal/mol)  ΔG (A to B) (kcal/mol)
CSCC(=O)Nc1cccc(C(C)(C)C)c1  CSCC(O)=Nc1cccc(C(C)(C)C)c1  13.2                    13.1
CSCC(=O)Nc1cccc(C(C)(C)C)c1  CSC=C(O)Nc1cccc(C(C)(C)C)c1  19.9                    20.0